**Deprotonation enthalpies of CC(C)(C)c1ccc(C(=O)O)cc1, computed (isolated molecules, 298.15 K, machine-learned potential, ±0.6 kcal/mol)**

| ion formed | atom | deprotonation enthalpy (kcal/mol) |
| --- | --- | --- |
| CC(C)(C)c1ccc(C(=O)[O-])cc1 | O | 340.8 |